Bonds broken and formed (computed, isolated molecules, 298.15 K, bond dissociation enthalpies in kJ/mol, ±2 kJ/mol)

O=C(O)C1CCN(C(F)(F)F)CC1 + CCl -> CC1CCN(C(F)(F)F)CC1 + O=C(O)Cl; broken C-C in O=C(O)C1CCN(C(F)(F)F)CC1 383.5, C-Cl in CCl 349.7; formed C-C in CC1CCN(C(F)(F)F)CC1 375.8, C-Cl in O=C(O)Cl 352.0; ΔH 733.2 - 727.8 = 5.4 kJ/mol

O=C(O)C1CCN(CO)CC1 + BrBr -> OCN1CCC(Br)CC1 + O=C(O)Br; broken C-C in O=C(O)C1CCN(CO)CC1 384.8, Br-Br in BrBr 192.5; formed C-Br in OCN1CCC(Br)CC1 301.1, C-Br in O=C(O)Br 287.7; ΔH 577.3 - 588.8 = -11.5 kJ/mol

O=C(O)C1CCN(O)CC1 + Br -> ON1CCC(Br)CC1 + O=CO; broken C-C in O=C(O)C1CCN(O)CC1 384.5, Br-H in Br 364.7; formed C-Br in ON1CCC(Br)CC1 299.4, C-H in O=CO 411.6; ΔH 749.2 - 711.0 = 38.2 kJ/mol

O=C(O)N1CCC(C2CC2)CC1 + ClCl -> O=C(O)Cl + ClN1CCC(C2CC2)CC1; broken C-N in O=C(O)N1CCC(C2CC2)CC1 409.0, Cl-Cl in ClCl 242.0; formed C-Cl in O=C(O)Cl 352.0, N-Cl in ClN1CCC(C2CC2)CC1 249.5; ΔH 651.0 - 601.5 = 49.5 kJ/mol

O=C(O)N1CCC(Cc2ccccc2)CC1 + N -> NCC1CCN(C(=O)O)CC1 + c1ccccc1; broken C-C in O=C(O)N1CCC(Cc2ccccc2)CC1 434.5, N-H in N 448.6; formed C-N in NCC1CCN(C(=O)O)CC1 360.2, C-H in c1ccccc1 471.0; ΔH 883.1 - 831.2 = 51.9 kJ/mol